# Bond lengths and angles (calculated, isolated molecules, atoms numbered as in the SMILES, hydrogens last)

## C1C[C@H]2CO[C@H]2CO1

bond: length (Å)
C1-C2: 1.517
C2-C3: 1.528
C3-C4: 1.532
C4-O5: 1.445
O5-C6: 1.444
C6-C7: 1.506
C7-O8: 1.411
O8-C1: 1.416
C6-C3: 1.540

angle: value (degrees)
C2-C1-O8: 109.9
C1-C2-C3: 110.9
C2-C3-C4: 113.7
C2-C3-C6: 112.3
C4-C3-C6: 83.2
C3-C4-O5: 90.8
C4-O5-C6: 89.8
O5-C6-C7: 115.4
O5-C6-C3: 90.5
C7-C6-C3: 118.6
C6-C7-O8: 114.0
C7-O8-C1: 111.0

## NC(=O)c1ccc(S)nn1

bond: length (Å)
N1-C2: 1.346
C2=O3: 1.218
C2-C4: 1.503
C4:C5: 1.398
C5:C6: 1.370
C6:C7: 1.404
C7-S8: 1.752
C7:N9: 1.332
N9:N10: 1.332
N10:C4: 1.326

angle: value (degrees)
N1-C2-O3: 124.9
N1-C2-C4: 114.5
O3-C2-C4: 120.6
C2-C4-C5: 119.4
C2-C4-N10: 117.3
C5-C4-N10: 123.3
C4-C5-C6: 117.0
C5-C6-C7: 117.0
C6-C7-S8: 119.2
C6-C7-N9: 123.5
S8-C7-N9: 117.3
C7-N9-N10: 118.9
N9-N10-C4: 120.3

## C=C/C=C/COC(F)(F)F

bond: length (Å)
C1=C2: 1.338
C2-C3: 1.453
C3=C4: 1.338
C4-C5: 1.486
C5-O6: 1.446
O6-C7: 1.336
C7-F8: 1.320
C7-F9: 1.340
C7-F10: 1.340

angle: value (degrees)
C1-C2-C3: 123.1
C2-C3-C4: 123.9
C3-C4-C5: 122.8
C4-C5-O6: 107.3
C5-O6-C7: 114.8
O6-C7-F8: 108.5
O6-C7-F9: 112.6
O6-C7-F10: 112.8
F8-C7-F9: 108.3
F8-C7-F10: 108.2
F9-C7-F10: 106.3

## C=C/C=C\COC(F)(F)F

bond: length (Å)
C1=C2: 1.338
C2-C3: 1.454
C3=C4: 1.341
C4-C5: 1.488
C5-O6: 1.445
O6-C7: 1.335
C7-F8: 1.340
C7-F9: 1.340
C7-F10: 1.320

angle: value (degrees)
C1-C2-C3: 122.4
C2-C3-C4: 126.9
C3-C4-C5: 125.6
C4-C5-O6: 106.8
C5-O6-C7: 114.7
O6-C7-F8: 112.8
O6-C7-F9: 112.6
O6-C7-F10: 108.6
F8-C7-F9: 106.3
F8-C7-F10: 108.2
F9-C7-F10: 108.2

## N#C/C=C\[C@H](O)Br

bond: length (Å)
N1#C2: 1.158
C2-C3: 1.430
C3=C4: 1.337
C4-C5: 1.483
C5-O6: 1.378
C5-Br7: 1.989

angle: value (degrees)
N1-C2-C3: 179.9
C2-C3-C4: 122.3
C3-C4-C5: 123.9
C4-C5-O6: 108.6
C4-C5-Br7: 107.0
O6-C5-Br7: 110.8

## C=C(C)C/C(CC(=O)O)=N\O

bond: length (Å)
C1=C2: 1.335
C2-C3: 1.499
C2-C4: 1.510
C4-C5: 1.503
C5-C6: 1.497
C6-C7: 1.507
C7=O8: 1.202
C7-O9: 1.348
C5=N10: 1.278
N10-O11: 1.404

angle: value (degrees)
C1-C2-C3: 122.6
C1-C2-C4: 121.1
C3-C2-C4: 116.3
C2-C4-C5: 110.5
C4-C5-C6: 118.8
C4-C5-N10: 126.2
C6-C5-N10: 115.0
C5-C6-C7: 112.9
C6-C7-O8: 126.3
C6-C7-O9: 110.9
O8-C7-O9: 122.8
C5-N10-O11: 112.1